Vibrations of FC(F)(F)O[C@@H]1NCC[C@H]1Cc1nnn[nH]1, C7H10F3N5O, calculated (gas phase, harmonic)

Harmonic vibrations (cm^-1): 22, 39, 59, 82, 118, 131, 164, 199, 253, 267, 286, 328, 393, 461, 477, 563, 614, 628, 644, 660, 674, 710, 728, 754, 852, 859, 870, 885, 901, 931, 971, 1003, 1011, 1025, 1055, 1075, 1092, 1096, 1116, 1129, 1166, 1185, 1217, 1242, 1246, 1265, 1275, 1292, 1306, 1325, 1337, 1347, 1356, 1404, 1409, 1431, 1453, 1466, 1492, 1508, 1536, 1593, 3041, 3050, 3075, 3095, 3104, 3109, 3120, 3136, 3414, 3551
Zero-point energy: 123.9 kcal/mol
Entropy at 298.15 K (vibrations below 60 cm^-1 counted as 60): 488.8 J/(mol K)
Rotational constants (GHz): 1.075, 0.294, 0.274